# Computed conformers (gas phase, atoms numbered as in the SMILES, hydrogens last, machine-learned potential, ±0.1 kcal/mol)

## C=CCC(C)(C)N(C)C

conformer	shape	energy above the lowest (kcal/mol)
1	C1-C2-C3-C4 122°; C2-C3-C4-C5 -63°; C3-C4-N7-C8 63°	0.00
2	C1-C2-C3-C4 -133°; C2-C3-C4-C5 -70°; C3-C4-N7-C8 59°	0.50
3	C1-C2-C3-C4 -116°; C2-C3-C4-C5 59°; C3-C4-N7-C8 -66°	0.72
4	C1-C2-C3-C4 -116°; C2-C3-C4-C5 66°; C3-C4-N7-C8 73°	0.92
5	C1-C2-C3-C4 -127°; C2-C3-C4-C5 -62°; C3-C4-N7-C8 48°	1.88

## C=CCC(C)(C)OC

conformer	shape	energy above the lowest (kcal/mol)
1	C1-C2-C3-C4 -122°; C2-C3-C4-C5 179°; C3-C4-O7-C8 176°	0.00
2	C1-C2-C3-C4 124°; C2-C3-C4-C5 -61°; C3-C4-O7-C8 63°	0.04
3	C1-C2-C3-C4 -115°; C2-C3-C4-C5 65°; C3-C4-O7-C8 -177°	0.48
4	C1-C2-C3-C4 -127°; C2-C3-C4-C5 -66°; C3-C4-O7-C8 60°	0.55
5	C1-C2-C3-C4 -113°; C2-C3-C4-C5 65°; C3-C4-O7-C8 -63°	0.64

## C=CCC(C)(C)SC

conformer	shape	energy above the lowest (kcal/mol)
1	C1-C2-C3-C4 -120°; C2-C3-C4-C5 59°; C3-C4-S7-C8 -57°	0.00
2	C1-C2-C3-C4 -133°; C2-C3-C4-C5 173°; C3-C4-S7-C8 52°	0.45
3	C1-C2-C3-C4 114°; C2-C3-C4-C5 -65°; C3-C4-S7-C8 -67°	0.54
4	C1-C2-C3-C4 -115°; C2-C3-C4-C5 -64°; C3-C4-S7-C8 -69°	0.59
5	C1-C2-C3-C4 -114°; C2-C3-C4-C5 -58°; C3-C4-S7-C8 -174°	0.59